**Tautomers, calculated (isolated molecules, 298.15 K, ±0.02 eV)**

{"tautomer_a": "C#Cc1nc(N=C(C)O)co1", "tautomer_b": "C#Cc1nc(NC(C)=O)co1", "delta_h_a_to_b_ev": -0.309, "delta_g_a_to_b_ev": -0.346, "b_at_equilibrium": ">99"}
{"tautomer_a": "C#Cc1nc(NC(=C)O)co1", "tautomer_b": "C#Cc1nc(NC(C)=O)co1", "delta_h_a_to_b_ev": -1.118, "delta_g_a_to_b_ev": -1.132, "b_at_equilibrium": ">99"}